Reaction energies (computed, isolated molecules, 298.15 K, ±0.8 kcal/mol)

| reaction | type | reaction enthalpy (kcal/mol) | Gibbs energy of reaction (kcal/mol) |
| --- | --- | --- | --- |
| CP(C)(=O)c1cccc(CN)c1 + nitric acid, O[N+](=O)[O-] -> CP(C)(=O)c1cccc(CN)c1[N+](=O)[O-] + water, O | nitration of the aromatic ring with nitric acid | -26.0 | -23.9 |
| CP(C)(=O)c1cccc(CN)c1 + methane, C -> methylamine, CN + Cc1cccc(P(C)(C)=O)c1 | exchange of groups with methane | 4.2 | 1.8 |
| CP(C)(=O)c1cccc(CN)c1 + chlorine, ClCl -> CP(=O)(CCl)c1cccc(CN)c1 + hydrogen chloride, Cl | chlorination of a saturated carbon | -24.3 | -23.6 |
| CP(C)(=O)c1cccc(CN)c1 + nitric acid, O[N+](=O)[O-] -> CP(C)(=O)c1cc(CN)ccc1[N+](=O)[O-] + water, O | nitration of the aromatic ring with nitric acid | -27.3 | -25.7 |
| CC(C)(C)CC(=O)Nc1cccc(C#N)c1 + chlorine, ClCl -> CC(C)(CCl)CC(=O)Nc1cccc(C#N)c1 + hydrogen chloride, Cl | chlorination of a saturated carbon | -31.0 | -29.8 |
| CC(C)(C)CC(=O)Nc1cccc(C#N)c1 + methane, C -> ethane, CC + CC(C)CC(=O)Nc1cccc(C#N)c1 | exchange of groups with methane | 4.5 | 2.7 |
| CC(C)(C)CC(=O)Nc1cccc(C#N)c1 + chlorine, ClCl -> CC(C)(C)CC(=O)Nc1ccc(Cl)c(C#N)c1 + hydrogen chloride, Cl | chlorination of the aromatic ring | -26.7 | -26.0 |
| CC(C)(C)CC(=O)Nc1cccc(C#N)c1 + chlorine, ClCl -> CC(C)(C)C(Cl)C(=O)Nc1cccc(C#N)c1 + hydrogen chloride, Cl | chlorination of a saturated carbon | -28.9 | -27.9 |
| NC=CCCc1ccccc1 + water, O -> NC(O)CCCc1ccccc1 | addition of water to the C=C bond | -9.7 | 1.8 |
| NC=CCCc1ccccc1 + hydrogen chloride, Cl -> NC(Cl)CCCc1ccccc1 | addition of hydrogen chloride to the C=C bond | -14.5 | -3.6 |
| NC=CCCc1ccccc1 + water, O -> NCC(O)CCc1ccccc1 | addition of water to the C=C bond | -7.7 | 3.6 |
| NC=CCCc1ccccc1 + chlorine, ClCl -> NC=CCCc1ccc(Cl)cc1 + hydrogen chloride, Cl | chlorination of the aromatic ring | -27.9 | -28.0 |